Electron affinities of radicals (computed, gas phase, 298.15 K, from a machine-learned potential, ±0.6 kcal/mol):

| radical | anion | electron affinity (kcal/mol) |
| --- | --- | --- |
| [O]OC1CC(c2ccccc2)CO1 | [O-]OC1CC(c2ccccc2)CO1 | 41.1 |
| Cc1ccc(C([NH])CS(C)(=O)=O)cc1 | Cc1ccc(C([NH-])CS(C)(=O)=O)cc1 | 43.3 |
| CC[CH]C(=O)Nc1cccc(S(C)(=O)=O)c1 | CC[CH-]C(=O)Nc1cccc(S(C)(=O)=O)c1 | 49.3 |
| Cc1ccc(C(N)[CH]S(C)(=O)=O)cc1 | Cc1ccc(C(N)[CH-]S(C)(=O)=O)cc1 | 50.7 |
| O=C([CH]S)SCO | O=C([CH-]S)SCO | 52.9 |
| O=C([CH]F)OC[N+](=O)[O-] | O=C([CH-]F)OC[N+](=O)[O-] | 54.3 |
| [CH2]S(=O)(=O)CC(N)c1ccc(C)cc1 | [CH2-]S(=O)(=O)CC(N)c1ccc(C)cc1 | 56.7 |
| [CH2]S(=O)(=O)c1cccc(NC(=O)CCC)c1 | [CH2-]S(=O)(=O)c1cccc(NC(=O)CCC)c1 | 57.3 |
| [NH]c1ccc2ccc(C(=O)O)nc2c1 | [NH-]c1ccc2ccc(C(=O)O)nc2c1 | 61.3 |
| O=C(C[S])SCO | O=C(C[S-])SCO | 62.8 |
| CCCC(=O)[N]c1cccc(S(C)(=O)=O)c1 | CCCC(=O)[N-]c1cccc(S(C)(=O)=O)c1 | 73.5 |
| Nc1ccc2ccc(C([O])=O)nc2c1 | Nc1ccc2ccc(C(=O)[O-])nc2c1 | 81.4 |